# Computed isomers (gas phase, 298.15 K)

## C7H11NOS (±0.2 kcal/mol)

| isomer | relative enthalpy (kcal/mol) |
| --- | --- |
| C=C(C)[C@@H]1C(=O)N[C@H]1SC | 0.0 |
| C=C(C)[C@@H]1C(=O)N[C@@H]1SC | 1.3 |

## C17H24N2O2S (±0.3 kcal/mol)

| isomer | relative enthalpy (kcal/mol) |
| --- | --- |
| CC(C)(CNC(=O)N[C@@]12CCCCO[C@@H]1S2)c1ccccc1 | 0.0 |
| CC(C)(CNC(=O)N[C@@]12CCCCO[C@H]1S2)c1ccccc1 | 15.3 |

## C10H10F3NO3 (±0.7 kcal/mol)

| isomer | relative enthalpy (kcal/mol) |
| --- | --- |
| O=C(O)[C@@H](NCO)c1ccc(C(F)(F)F)cc1 | 0.0 |
| O=C(O)[C@@H](NCc1ccccc1)OC(F)(F)F | 0.6 |
| COCN(C(=O)O)c1ccc(C(F)(F)F)cc1 | 1.0 |
| CO[C@@H](Nc1ccc(C(F)(F)F)cc1)C(=O)O | 6.5 |
| COc1ccc(N[C@@H](C(=O)O)C(F)(F)F)cc1 | 10.3 |
| O=CN(COc1ccccc1)COC(F)(F)F | 14.3 |
| N=C(COC(F)(F)F)OCOc1ccccc1 | 24.7 |
| O=[N+]([O-])[C@@H](CO)Cc1ccc(C(F)(F)F)cc1 | 64.9 |
| O=[N+]([O-])c1ccc(CCCOC(F)(F)F)cc1 | 64.9 |
| O=[N+]([O-])C[C@@H](CO)c1ccc(C(F)(F)F)cc1 | 68.1 |
| COc1ccc(C[C@@H](N=O)OC(F)(F)F)cc1 | 70.1 |
| COc1ccc([C@@H](COC(F)(F)F)N=O)cc1 | 71.2 |

## C19H31F2NO (±0.3 kcal/mol)

| isomer | relative enthalpy (kcal/mol) |
| --- | --- |
| O=C(NC(F)F)[C@@H]1[C@@H](CC2CCCCC2)CC[C@@H]2CCCC[C@@H]21 | 0.0 |
| O=C(NC(F)F)[C@@H]1[C@@H](CC2CCCCC2)CC[C@@H]2CCCC[C@H]21 | 0.3 |
| O=C(NC(F)F)[C@@H]1[C@H](CC2CCCCC2)CC[C@@H]2CCCC[C@H]21 | 2.8 |
| O=C(NC(F)F)[C@@H]1[C@H](CC2CCCCC2)CC[C@@H]2CCCC[C@@H]21 | 7.3 |

## C7H13FOS (±0.2 kcal/mol)

| isomer | relative enthalpy (kcal/mol) |
| --- | --- |
| OCC[C@@]1(F)CCC[C@H]1S | 0.0 |
| OCC[C@@]1(F)CCC[C@@H]1S | 0.4 |

## C7H10OS (±0.4 kcal/mol)

| isomer | relative enthalpy (kcal/mol) |
| --- | --- |
| CS[C@@H]1CC=CC(=O)C1 | 0.0 |
| C=CC(=S)CCC(C)=O | 13.7 |
| C=C[C@@H](C)S/C=C/C=O | 22.0 |
| C#CCC/C(O)=C/SC | 40.1 |
| C=CC[C@@H]1C=C1[S@@](C)=O | 83.8 |

## C7H14N2O (±0.2 kcal/mol)

| isomer | relative enthalpy (kcal/mol) |
| --- | --- |
| C1C[C@@H]2COCNC[C@@H]2N1 | 0.0 |
| C1C[C@@H]2COCNC[C@H]2N1 | 1.8 |

## C9H14O (±0.2 kcal/mol)

| isomer | relative enthalpy (kcal/mol) |
| --- | --- |
| C=CCC(=C)CO/C=C/C | 0.0 |
| C=CCC(=C)CO/C=C\C | 0.1 |